**Conformers of CN(C)CCCCCS, calculated (isolated molecules, atoms numbered as in the SMILES, hydrogens last, ±0.4 kJ/mol)**

conformer: shape, relative energy (kJ/mol)
1: C1-N2-C4-C5 -66°; N2-C4-C5-C6 -51°; C4-C5-C6-C7 -58°; C5-C6-C7-C8 -175°; C6-C7-C8-S9 178°, 0.00
2: C1-N2-C4-C5 -173°; N2-C4-C5-C6 54°; C4-C5-C6-C7 178°; C5-C6-C7-C8 -178°; C6-C7-C8-S9 -68°, 0.60
3: C1-N2-C4-C5 -172°; N2-C4-C5-C6 50°; C4-C5-C6-C7 58°; C5-C6-C7-C8 178°; C6-C7-C8-S9 -67°, 0.98
4: C1-N2-C4-C5 -66°; N2-C4-C5-C6 -52°; C4-C5-C6-C7 -55°; C5-C6-C7-C8 -56°; C6-C7-C8-S9 -63°, 1.46
5: C1-N2-C4-C5 -68°; N2-C4-C5-C6 -173°; C4-C5-C6-C7 180°; C5-C6-C7-C8 -179°; C6-C7-C8-S9 -178°, 2.19